## Deprotonation enthalpies (computed, isolated molecules, 298.15 K, ±3 kJ/mol)

### CSC(Sc1noc(C#N)n1)N(C)CC(=O)O

{"ion_formed": "CSC(Sc1noc(C#N)n1)N(C)CC(=O)[O-]", "atom": "O", "deprotonation_enthalpy_kj_per_mol": 1372}
{"ion_formed": "CSC(Sc1noc(C#N)n1)N(C)[CH-]C(=O)O", "atom": "C", "deprotonation_enthalpy_kj_per_mol": 1473}

### CSC1(C(=O)O)CC1

{"ion_formed": "CSC1(C(=O)[O-])CC1", "atom": "O", "deprotonation_enthalpy_kj_per_mol": 1417}

### CSC1(C(C)(C)C)CCC(F)C(C(=O)Nc2cccs2)C1

{"ion_formed": "CSC1(C(C)(C)C)CCC(F)C(C(=O)[N-]c2cccs2)C1", "atom": "N", "deprotonation_enthalpy_kj_per_mol": 1417}